## Calculated geometry (isolated molecules, Å, at the energy minimum)

27
C9H14O3S
C 1.3488 1.4263 -0.9312
C 0.5446 0.1872 1.1263
C 0.6348 0.4364 -1.8227
O 0.1213 -2.5111 1.7685
H -0.9266 -4.6320 0.6733
C -0.2969 -0.7036 0.2210
H -2.6416 -4.3861 0.2381
C 0.0110 4.1211 -0.0709
S -0.6825 2.5434 0.4543
C -0.5311 -2.0456 0.8689
H -2.0452 -3.9503 1.8641
C -1.8025 -4.0025 0.8064
O -1.5550 -2.6907 0.2871
C 0.4081 -0.9042 -1.1255
H 0.7579 4.4630 0.6416
H 0.0533 0.3346 2.0882
O 2.2557 2.1261 -1.3303
H 1.2155 0.3273 -2.7360
H 0.4551 4.0483 -1.0604
H 1.4904 -0.3187 1.3280
H -0.1819 -1.5595 -1.7647
H -1.2735 -0.2502 0.0356
H 1.5804 2.0916 1.0736
H -0.3323 0.8737 -2.0826
H 1.3682 -1.3962 -0.9476
H -0.8155 4.8269 -0.0946
C 0.8395 1.5448 0.4913

Structure: COC(=O)[C@@H]1CCC(=O)[C@@H](SC)C1